Relaxed molecules, computed positions (Å). Atoms in no particular order

atom x y z
H1 1.631 -2.843 3.190
C2 1.394 -0.485 0.669
C3 1.178 -2.111 2.533
H4 -0.355 0.309 2.528
C5 -1.427 0.362 -1.420
H6 -0.524 -1.759 3.764
C7 -0.288 -1.836 2.702
H8 -0.792 4.007 -0.372
C9 -1.705 2.725 -1.833
C10 -0.133 -0.525 0.559
H11 3.005 -1.684 1.567
H12 -1.798 -0.491 1.928
C13 -0.469 1.940 0.091
C14 1.744 -2.323 -1.353
S15 2.229 -0.637 -0.957
C16 -0.711 -0.564 1.977
H17 -1.750 4.643 -2.491
H18 -0.417 -1.465 0.075
C19 -0.969 2.983 -0.674
H20 1.714 0.522 0.958
H21 -2.508 1.177 -3.085
H22 -1.613 -0.661 -1.723
N23 -2.252 3.774 -2.576
H24 2.344 -2.597 -2.217
H25 -0.864 -2.689 2.328
C26 1.942 -1.487 1.635
C27 -1.933 1.398 -2.194
H28 0.099 2.176 0.982
C29 -0.683 0.608 -0.269
O30 3.683 -0.689 -0.652
H31 1.964 -2.980 -0.514
H32 -2.423 3.549 -3.541
H33 0.688 -2.353 -1.615

Bonds of each atom but hydrogen, with their lengths:
C2: C10 1.531, S15 1.834, H20 1.095, C26 1.496
C3: H1 1.083, C7 1.501, C26 1.334
C5: H22 1.083, C27 1.389, C29 1.392
C7: C3 1.501, H6 1.091, C16 1.524, H25 1.095
C9: C19 1.397, N23 1.397, C27 1.394
C10: C2 1.531, C16 1.532, H18 1.095, C29 1.507
C13: C19 1.387, H28 1.083, C29 1.396
C14: S15 1.799, H24 1.087, H31 1.088, H33 1.088
S15: C2 1.834, C14 1.799, O30 1.487
C16: H4 1.092, C7 1.524, C10 1.532, H12 1.091
C19: H8 1.082, C9 1.397, C13 1.387
N23: C9 1.397, H17 1.007, H32 1.006
C26: C2 1.496, C3 1.334, H11 1.083
C27: C5 1.389, C9 1.394, H21 1.083
C29: C5 1.392, C10 1.507, C13 1.396
O30: S15 1.487

Double bonds: C3=C26, S15=O30
Aromatic bonds: C5:C27, C5:C29, C9:C19, C9:C27, C13:C19, C13:C29

SMILES: C[S@](=O)[C@@H]1C=CCC[C@H]1c1ccc(N)cc1

Atoms in the order of the SMILES: C14, S15, O30, C2, C26, C3, C7, C16, C10, C29, C5, C27, C9, N23, C19, C13

atom x y z
H1 1.862 0.269 1.436
O2 1.930 -3.388 0.755
C3 -0.382 -0.433 -1.009
C4 2.488 0.887 -0.533
C5 0.178 0.152 0.127
O6 2.117 -1.316 0.133
H7 0.240 -1.015 -1.675
C8 -2.535 0.456 -0.411
H9 -2.173 -0.745 -2.153
H10 3.547 0.762 -0.319
C11 -3.934 0.610 -0.688
H12 -2.613 1.611 1.397
C13 -1.983 1.045 0.727
C14 -1.734 -0.289 -1.278
N15 1.653 -2.266 1.066
N16 -5.063 0.734 -0.915
H17 2.300 0.618 -1.571
C18 -0.630 0.885 0.991
H19 2.217 1.931 -0.392
C20 1.653 0.028 0.396
O21 1.063 -1.856 2.032
H22 -0.202 1.322 1.883

Bonds of each atom but hydrogen, with their lengths:
O2: N15 1.197
C3: C5 1.395, H7 1.081, C14 1.386
C4: H10 1.088, H17 1.089, H19 1.088, C20 1.516
C5: C3 1.395, C18 1.392, C20 1.504
O6: N15 1.410, C20 1.446
C8: C11 1.434, C13 1.395, C14 1.396
C11: C8 1.434, N16 1.158
C13: C8 1.395, H12 1.080, C18 1.388
C14: C3 1.386, C8 1.396, H9 1.080
N15: O2 1.197, O6 1.410, O21 1.204
N16: C11 1.158
C18: C5 1.392, C13 1.388, H22 1.082
C20: H1 1.088, C4 1.516, C5 1.504, O6 1.446
O21: N15 1.204

Double bond: N15=O21
Triple bond: C11#N16
Aromatic bonds: C3:C5, C3:C14, C5:C18, C8:C13, C8:C14, C13:C18

SMILES: C[C@H](O[N+](=O)[O-])c1ccc(C#N)cc1

Atoms in the order of the SMILES: C4, C20, O6, N15, O21, O2, C5, C18, C13, C8, C11, N16, C14, C3

atom x y z
H1 1.166 -1.123 -1.022
H2 -1.869 -3.112 4.516
C3 0.204 -1.699 1.278
H4 -1.337 -0.882 -1.723
C5 -1.067 -0.942 3.173
H6 -1.872 1.031 3.021
H7 -0.133 -2.882 3.035
H8 0.788 -2.476 0.801
C9 -0.663 0.867 -2.661
C10 -0.561 -0.128 -1.774
O11 1.392 0.484 -4.709
O12 -1.620 -1.056 4.412
C13 -0.319 -1.935 2.551
C14 -0.006 -0.499 0.616
C15 0.369 1.939 -2.830
C16 1.335 1.958 -1.678
C17 -1.289 0.273 2.519
C18 0.555 -0.247 -0.770
H19 2.002 2.809 -1.614
C20 -1.435 -2.285 5.082
H21 2.414 2.523 -5.447
H22 -1.519 0.893 -3.325
H23 2.169 1.047 0.012
C24 1.435 0.975 -0.782
B25 1.235 1.714 -4.145
H26 0.888 -0.185 -4.239
H27 -0.377 -2.484 5.260
H28 -1.950 -2.188 6.033
H29 -0.939 1.430 0.758
O30 1.877 2.780 -4.694
H31 -0.110 2.919 -2.915
C32 -0.764 0.486 1.259

Bonds of each atom but hydrogen, with their lengths:
C3: H8 1.083, C13 1.396, C14 1.386
C5: O12 1.362, C13 1.390, C17 1.398
C9: C10 1.337, C15 1.498, H22 1.084
C10: H4 1.083, C9 1.337, C18 1.506
O11: B25 1.362, H26 0.960
O12: C5 1.362, C20 1.412
C13: C3 1.396, C5 1.390, H7 1.080
C14: C3 1.386, C18 1.516, C32 1.399
C15: C9 1.498, C16 1.504, B25 1.591, H31 1.094
C16: C15 1.504, H19 1.083, C24 1.334
C17: C5 1.398, H6 1.080, C32 1.382
C18: H1 1.097, C10 1.506, C14 1.516, C24 1.506
C20: H2 1.092, O12 1.412, H27 1.091, H28 1.086
C24: C16 1.334, C18 1.506, H23 1.084
B25: O11 1.362, C15 1.591, O30 1.360
O30: H21 0.960, B25 1.360
C32: C14 1.399, C17 1.382, H29 1.083

Double bonds: C9=C10, C16=C24
Aromatic bonds: C3:C13, C3:C14, C5:C13, C5:C17, C14:C32, C17:C32

SMILES: COc1ccc([C@@H]2C=C[C@@H](B(O)O)C=C2)cc1

Atoms in the order of the SMILES: C20, O12, C5, C17, C32, C14, C18, C24, C16, C15, B25, O11, O30, C9, C10, C3, C13

atom x y z
H1 -1.211 0.007 -2.585
C2 -1.172 0.993 -2.124
S3 0.488 -2.292 -0.168
O4 0.717 1.334 -0.649
N5 -0.332 -0.126 1.196
O6 -1.084 0.173 0.071
Cl7 1.809 -0.077 3.118
H8 2.120 -1.997 1.915
C9 -0.369 0.888 -0.872
C10 0.507 -1.202 1.054
H11 -2.189 1.299 -1.896
H12 0.083 0.708 1.594
N13 1.331 -1.408 2.139
H14 -0.699 1.700 -2.795

Bonds of each atom but hydrogen, with their lengths:
C2: H1 1.089, C9 1.491, H11 1.086, H14 1.083
S3: C10 1.638
O4: C9 1.195
N5: O6 1.386, C10 1.372, H12 1.013
O6: N5 1.386, C9 1.383
Cl7: N13 1.720
C9: C2 1.491, O4 1.195, O6 1.383
C10: S3 1.638, N5 1.372, N13 1.378
N13: Cl7 1.720, H8 1.010, C10 1.378

Double bonds: S3=C10, O4=C9

SMILES: CC(=O)ONC(=S)NCl

Atoms in the order of the SMILES: C2, C9, O4, O6, N5, C10, S3, N13, Cl7

atom x y z
F1 -2.471 1.745 -2.005
S2 0.273 -0.854 1.223
O3 -0.866 1.473 -0.481
C4 0.890 -0.077 -0.294
F5 -2.544 2.778 -0.116
C6 -2.189 1.658 -0.710
C7 -0.278 0.375 -1.130
O8 -0.477 -2.048 0.770
H9 -1.006 -0.419 -1.290
H10 1.714 -1.977 2.698
H11 1.517 0.778 -0.042
H12 2.313 -2.069 1.020
H13 1.455 -0.828 -0.843
F14 0.186 0.783 -2.349
F15 -2.917 0.661 -0.213
C16 1.883 -1.420 1.781
H17 2.521 -0.560 1.980

Bonds of each atom but hydrogen, with their lengths:
F1: C6 1.328
S2: C4 1.813, O8 1.481, C16 1.795
O3: C6 1.355, C7 1.404
C4: S2 1.813, C7 1.506, H11 1.090, H13 1.088
F5: C6 1.317
C6: F1 1.328, O3 1.355, F5 1.317, F15 1.331
C7: O3 1.404, C4 1.506, H9 1.089, F14 1.367
O8: S2 1.481
F14: C7 1.367
F15: C6 1.331
C16: S2 1.795, H10 1.086, H12 1.089, H17 1.089

Double bond: S2=O8

SMILES: C[S@](=O)C[C@H](F)OC(F)(F)F

Atoms in the order of the SMILES: C16, S2, O8, C4, C7, F14, O3, C6, F5, F15, F1

atom x y z
H1 -1.005 -1.579 1.488
C2 1.117 3.234 -0.623
H3 -0.624 -4.620 -1.697
H4 -0.283 2.165 2.279
C5 0.171 2.825 1.555
H6 0.345 3.856 1.821
N7 1.607 3.896 -1.437
O8 -1.165 -3.801 0.344
C9 -0.542 -1.077 0.650
H10 -0.324 0.946 -1.012
C11 0.512 2.368 0.349
H12 1.277 0.513 -0.391
C13 -0.283 -1.740 -0.484
C14 -0.653 -3.159 -0.540
O15 -0.348 -3.696 -1.741
O16 -0.291 0.213 0.916
C17 0.314 0.956 -0.123
H18 0.175 -1.301 -1.354

Bonds of each atom but hydrogen, with their lengths:
C2: N7 1.158, C11 1.436
C5: H4 1.080, H6 1.079, C11 1.334
N7: C2 1.158
O8: C14 1.207
C9: H1 1.081, C13 1.339, O16 1.341
C11: C2 1.436, C5 1.334, C17 1.502
C13: C9 1.339, C14 1.468, H18 1.077
C14: O8 1.207, C13 1.468, O15 1.350
O15: H3 0.965, C14 1.350
O16: C9 1.341, C17 1.413
C17: H10 1.094, C11 1.502, H12 1.093, O16 1.413

Double bonds: C5=C11, O8=C14, C9=C13
Triple bond: C2#N7

SMILES: C=C(C#N)CO/C=C/C(=O)O

Atoms in the order of the SMILES: C5, C11, C2, N7, C17, O16, C9, C13, C14, O8, O15